One bond to hydrogen stretched or pressed, calculated positions (Å) and forces (eV/Å, ±0.009). Atoms in the order of the SMILES, hydrogens last

molecule	bond	relaxed length (Å)	length (Å)	force on H, away from its neighbour (eV/Å)	energy above the relaxed shape (eV)
C=CCC(=C)CO/C=C\CC#N	C9–H23	1.080	1.403	-4.833	1.054
CS(=O)(=O)[C@@H]1CCC=C[C@H]1[N+](=O)[O-]	C7–H21	1.090	1.199	-2.595	0.156

C=CCC(=C)CO/C=C\CC#N:

atom x y z Fx Fy Fz
C1 1.251 2.162 0.373 -0.005 -0.024 0.011
C2 0.407 1.316 0.962 -0.018 0.022 -0.020
C3 -1.085 1.503 1.002 0.034 0.013 0.006
C4 -1.874 0.284 0.601 -0.014 -0.020 -0.047
C5 -2.556 -0.445 1.487 -0.006 0.010 0.044
C6 -1.894 -0.093 -0.853 -0.007 -0.013 0.059
O7 -0.602 -0.456 -1.346 0.077 0.049 -0.063
C8 -0.129 -1.627 -0.850 -0.071 -0.363 0.163
C9 1.170 -1.917 -0.848 1.325 -3.756 1.403
C10 2.217 -0.958 -1.334 0.154 -0.253 0.091
C11 3.211 -0.676 -0.296 0.067 0.016 0.073
N12 3.984 -0.454 0.536 -0.059 -0.011 -0.068
H13 0.890 3.037 -0.153 -0.003 0.011 -0.003
H14 2.319 2.001 0.413 0.006 0.004 -0.001
H15 0.797 0.446 1.479 0.007 -0.012 0.010
H16 -1.353 2.345 0.357 -0.003 -0.002 0.004
H17 -1.375 1.770 2.021 -0.004 0.003 0.002
H18 -2.577 -0.180 2.536 0.000 -0.007 -0.022
H19 -3.115 -1.320 1.185 -0.001 -0.004 -0.005
H20 -2.194 0.754 -1.468 0.001 0.011 -0.010
H21 -2.594 -0.916 -1.020 0.009 0.004 -0.001
H22 -0.872 -2.324 -0.480 0.004 0.009 -0.006
H23 1.572 -3.175 -0.374 -1.409 4.327 -1.629
H24 1.751 -0.016 -1.619 -0.077 -0.006 0.007
H25 2.743 -1.351 -2.205 -0.007 -0.004 0.002

CS(=O)(=O)[C@@H]1CCC=C[C@H]1[N+](=O)[O-]:

atom x y z Fx Fy Fz
C1 -1.862 2.257 -0.214 0.004 -0.003 -0.013
S2 -0.858 1.531 1.043 0.009 0.009 0.027
O3 0.300 2.362 1.223 -0.003 -0.009 -0.004
O4 -1.705 1.226 2.158 -0.004 0.001 0.000
C5 -0.292 -0.041 0.382 -0.027 -0.029 -0.042
C6 0.469 -0.753 1.501 0.076 -0.028 0.089
C7 0.876 -2.148 1.049 1.469 -0.894 1.528
C8 1.534 -2.116 -0.296 0.051 -0.039 0.084
C9 1.432 -1.085 -1.133 -0.003 0.003 0.015
C10 0.606 0.135 -0.832 0.014 0.000 -0.002
N11 -0.210 0.398 -2.084 -0.041 0.003 -0.004
O12 -1.295 -0.152 -2.197 0.028 0.005 0.001
O13 0.300 1.126 -2.919 0.006 -0.001 0.006
H14 -1.254 2.525 -1.073 -0.001 0.001 0.002
H15 -2.268 3.156 0.246 -0.003 -0.003 0.005
H16 -2.660 1.572 -0.483 0.001 -0.002 -0.003
H17 -1.184 -0.607 0.109 0.015 0.011 0.001
H18 -0.160 -0.798 2.388 0.002 0.006 -0.012
H19 1.356 -0.169 1.752 -0.009 -0.003 -0.003
H20 0.004 -2.806 1.013 0.067 -0.046 0.071
H21 1.626 -2.627 1.852 -1.630 1.026 -1.739
H22 2.132 -2.968 -0.592 -0.005 -0.003 -0.009
H23 1.947 -1.081 -2.085 -0.011 -0.006 0.006
H24 1.234 1.020 -0.736 -0.005 0.000 -0.006